## Reaction enthalpies from bond strengths (calculated, isolated molecules, 298.15 K, bond dissociation enthalpies in kJ/mol, from a machine-learned potential, ±2 kJ/mol)

O=C(C=CCO)c1ccccc1 + Cl (hydrogen chloride) -> OCCl + C=CC(=O)c1ccccc1
Broken: C-C in O=C(C=CCO)c1ccccc1 413.8, Cl-H in Cl (hydrogen chloride) 431.1
Formed: C-Cl in OCCl 348.1, C-H in C=CC(=O)c1ccccc1 465.0
ΔH = 844.9 - 813.1 = 31.8 kJ/mol

COCNc1cccc(Cc2ccccc2)c1 + C (methane) -> CCc1cccc(NCOC)c1 + c1ccccc1 (benzene)
Broken: C-C in COCNc1cccc(Cc2ccccc2)c1 379.7, C-H in C (methane) 438.0
Formed: C-C in CCc1cccc(NCOC)c1 324.5, C-H in c1ccccc1 (benzene) 471.0
ΔH = 817.7 - 795.5 = 22.2 kJ/mol

NC(Cc1cccs1)c1ccco1 + N (ammonia) -> Nc1cccs1 (2-aminothiophene) + CC(N)c1ccco1
Broken: C-C in NC(Cc1cccs1)c1ccco1 460.1, N-H in N (ammonia) 448.6
Formed: C-N in Nc1cccs1 (2-aminothiophene) 438.2, C-H in CC(N)c1ccco1 429.1
ΔH = 908.7 - 867.3 = 41.4 kJ/mol

C=CC(C)CS + CCl (chloromethane) -> C (methane) + C=CC(CS)CCl
Broken: H-C in C=CC(C)CS 427.0, C-Cl in CCl (chloromethane) 349.7
Formed: H-C in C (methane) 438.0, C-Cl in C=CC(CS)CCl 356.9
ΔH = 776.7 - 794.9 = -18.2 kJ/mol

c1ccc(OC2COCO2)cc1 + Cl (hydrogen chloride) -> Clc1cccc(OC2COCO2)c1 + [H][H] (hydrogen)
Broken: C-H in c1ccc(OC2COCO2)cc1 470.9, Cl-H in Cl (hydrogen chloride) 431.1
Formed: C-Cl in Clc1cccc(OC2COCO2)c1 404.5, H-H in [H][H] (hydrogen) 435.4
ΔH = 902.0 - 839.9 = 62.1 kJ/mol